Computed tautomers (isolated molecules, 298.15 K, ±1.9 kJ/mol)

{"tautomer_a": "CC(C)C1CCCC(C=O)O1", "tautomer_b": "CC(C)C1CCCC(=CO)O1", "delta_h_a_to_b_kj_per_mol": 20, "delta_g_a_to_b_kj_per_mol": 22, "b_at_equilibrium": "<1"}
{"tautomer_a": "O=NC(F)CC1CCC1", "tautomer_b": "ON=C(F)CC1CCC1", "delta_h_a_to_b_kj_per_mol": -75, "delta_g_a_to_b_kj_per_mol": -74, "b_at_equilibrium": ">99"}